# Conformers (calculated, gas phase, atoms numbered as in the SMILES, hydrogens last, ±0.4 kJ/mol)

## OCCCc1cccc(Cl)c1

conformer: shape | relative energy (kJ/mol)
1: H12-O1-C2-C3 -179°; O1-C2-C3-C4 59°; C2-C3-C4-C5 60°; C3-C4-C5-C6 79° | 0.00
2: H12-O1-C2-C3 -178°; O1-C2-C3-C4 -59°; C2-C3-C4-C5 -62°; C3-C4-C5-C6 101° | 0.40
3: H12-O1-C2-C3 67°; O1-C2-C3-C4 57°; C2-C3-C4-C5 62°; C3-C4-C5-C6 -95° | 1.54
4: H12-O1-C2-C3 -179°; O1-C2-C3-C4 62°; C2-C3-C4-C5 180°; C3-C4-C5-C6 86° | 3.03
5: H12-O1-C2-C3 179°; O1-C2-C3-C4 -62°; C2-C3-C4-C5 -179°; C3-C4-C5-C6 93° | 3.34

## CN(CB(O)O)[N+](=O)[O-]

1: C1-N2-C3-B4 -92°; N2-C3-B4-O5 37°; C3-B4-O5-H15 -178°; C3-B4-O6-H16 10°; C1-N2-N7-O8 -22° | 0.00
2: C1-N2-C3-B4 93°; N2-C3-B4-O5 -32°; C3-B4-O5-H15 176°; C3-B4-O6-H16 178°; C1-N2-N7-O8 21° | 8.43
3: C1-N2-C3-B4 77°; N2-C3-B4-O5 -125°; C3-B4-O5-H15 2°; C3-B4-O6-H16 7°; C1-N2-N7-O8 19°; hydrogen bond O6-H···O9 2.00 Å | 13.25

## CC#C/C=C/C=C\C=C/O

1: C4-C5-C6-C7 180°; C6-C7-C8-C9 180°; C8-C9-O10-H20 1° | 0.00
2: C4-C5-C6-C7 180°; C6-C7-C8-C9 -180°; C8-C9-O10-H20 180° | 1.57
3: C4-C5-C6-C7 176°; C6-C7-C8-C9 -50°; C8-C9-O10-H20 0° | 2.05
4: C4-C5-C6-C7 35°; C6-C7-C8-C9 -169°; C8-C9-O10-H20 4° | 13.78
5: C4-C5-C6-C7 38°; C6-C7-C8-C9 -174°; C8-C9-O10-H20 -179° | 15.97

## C=Cc1cccc(OCO)c1

1: C1-C2-C3-C4 175°; C6-C7-O8-C9 165°; C7-O8-C9-O10 76°; O8-C9-O10-H20 63° | 0.00
2: C1-C2-C3-C4 6°; C6-C7-O8-C9 -14°; C7-O8-C9-O10 75°; O8-C9-O10-H20 63° | 0.97
3: C1-C2-C3-C4 177°; C6-C7-O8-C9 -13°; C7-O8-C9-O10 75°; O8-C9-O10-H20 63° | 1.05
4: C1-C2-C3-C4 2°; C6-C7-O8-C9 167°; C7-O8-C9-O10 75°; O8-C9-O10-H20 63° | 1.25
5: C1-C2-C3-C4 -172°; C6-C7-O8-C9 7°; C7-O8-C9-O10 73°; O8-C9-O10-H20 -69° | 7.51

## N#Cc1ccc(C[C@@H](S)CN)cc1

1: C5-C6-C7-C8 -82°; C6-C7-C8-S9 176°; C7-C8-S9-H19 -174°; C7-C8-C10-N11 -55°; C8-C10-N11-H22 -63° | 0.00
2: C5-C6-C7-C8 -70°; C6-C7-C8-S9 171°; C7-C8-S9-H19 58°; C7-C8-C10-N11 172°; C8-C10-N11-H22 -176° | 3.21
3: C5-C6-C7-C8 92°; C6-C7-C8-S9 -66°; C7-C8-S9-H19 65°; C7-C8-C10-N11 167°; C8-C10-N11-H22 -180° | 3.36
4: C5-C6-C7-C8 107°; C6-C7-C8-S9 172°; C7-C8-S9-H19 165°; C7-C8-C10-N11 177°; C8-C10-N11-H22 168° | 4.01
5: C5-C6-C7-C8 -105°; C6-C7-C8-S9 67°; C7-C8-S9-H19 -56°; C7-C8-C10-N11 66°; C8-C10-N11-H22 78° | 4.05

## C=C[C@@H](CCl)OC(=O)Cc1ccc(Cl)cc1

1: C1-C2-C3-C4 115°; C2-C3-C4-Cl5 61°; C2-C3-O6-C7 162°; C3-O6-C7-O8 -6°; O6-C7-C9-C10 -77° | 0.00
2: C1-C2-C3-C4 117°; C2-C3-C4-Cl5 60°; C2-C3-O6-C7 157°; C3-O6-C7-O8 3°; O6-C7-C9-C10 83° | 1.32
3: C1-C2-C3-C4 114°; C2-C3-C4-Cl5 59°; C2-C3-O6-C7 158°; C3-O6-C7-O8 2°; O6-C7-C9-C10 86° | 1.37
4: C1-C2-C3-C4 115°; C2-C3-C4-Cl5 59°; C2-C3-O6-C7 156°; C3-O6-C7-O8 2°; O6-C7-C9-C10 77° | 1.39
5: C1-C2-C3-C4 -131°; C2-C3-C4-Cl5 61°; C2-C3-O6-C7 155°; C3-O6-C7-O8 2°; O6-C7-C9-C10 72° | 1.90